Tautomers, computed (gas phase, 298.15 K, machine-learned potential, ±0.4 kcal/mol):

tautomer A	tautomer B	ΔH (A to B) (kcal/mol)	ΔG (A to B) (kcal/mol)
CN(C)c1nc(C(=N)O)cs1	CN(C)c1nc(C(N)=O)cs1	-12.3	-12.7
O=C(Cl)CC=CO	O=CCCC(=O)Cl	-9.5	-9.1
OC=CC=C(O)Cl	O=CCCC(=O)Cl	-24.1	-23.2
O=CCC=C(O)Cl	O=CCCC(=O)Cl	-19.0	-19.6
OC(O)=CC(O)CF	O=C(O)CC(O)CF	-21.9	-22.2
OC(CCc1ccccc1)=NCCl	O=C(CCc1ccccc1)NCCl	-13.5	-13.8
OC(=CCc1ccccc1)NCCl	O=C(CCc1ccccc1)NCCl	-21.9	-22.1